**Conformers (computed, isolated molecules, atoms numbered as in the SMILES, hydrogens last, ±0.004 eV)**

CC(=O)O/C=C/N(C)COC(C)=O

conformer: shape, ΔE (eV)
1: C1-C2-O4-C5 179°; C2-O4-C5-C6 176°; C5-C6-N7-C8 -6°; C6-N7-C9-O10 68°; N7-C9-O10-C11 94°, 0.000
2: C1-C2-O4-C5 179°; C2-O4-C5-C6 -179°; C5-C6-N7-C8 -7°; C6-N7-C9-O10 73°; N7-C9-O10-C11 180°, 0.027
3: C1-C2-O4-C5 180°; C2-O4-C5-C6 178°; C5-C6-N7-C8 7°; C6-N7-C9-O10 -74°; N7-C9-O10-C11 -179°, 0.028
4: C1-C2-O4-C5 -180°; C2-O4-C5-C6 -172°; C5-C6-N7-C8 -139°; C6-N7-C9-O10 -70°; N7-C9-O10-C11 -180°, 0.077

CC(=O)O/C=C\N(C)COC(C)=O

1: C1-C2-O4-C5 -175°; C2-O4-C5-C6 -170°; C5-C6-N7-C8 154°; C6-N7-C9-O10 70°; N7-C9-O10-C11 -152°, 0.000
2: C1-C2-O4-C5 -177°; C2-O4-C5-C6 -175°; C5-C6-N7-C8 -147°; C6-N7-C9-O10 -76°; N7-C9-O10-C11 154°, 0.015
3: C1-C2-O4-C5 -178°; C2-O4-C5-C6 176°; C5-C6-N7-C8 -18°; C6-N7-C9-O10 81°; N7-C9-O10-C11 -97°, 0.029
4: C1-C2-O4-C5 178°; C2-O4-C5-C6 173°; C5-C6-N7-C8 -15°; C6-N7-C9-O10 69°; N7-C9-O10-C11 94°, 0.035
5: C1-C2-O4-C5 179°; C2-O4-C5-C6 178°; C5-C6-N7-C8 -20°; C6-N7-C9-O10 77°; N7-C9-O10-C11 178°, 0.060